**Computed conformers (isolated molecules, atoms numbered as in the SMILES, hydrogens last, ±0.4 kJ/mol)**

**NC/C=C/CC=O**

conformer	shape	relative energy (kJ/mol)
1	H8-N1-C2-C3 66°; N1-C2-C3-C4 -121°; C3-C4-C5-C6 -127°; C4-C5-C6-O7 -3°	0.0
2	H8-N1-C2-C3 -61°; N1-C2-C3-C4 0°; C3-C4-C5-C6 127°; C4-C5-C6-O7 5°	0.5
3	H8-N1-C2-C3 -67°; N1-C2-C3-C4 123°; C3-C4-C5-C6 -127°; C4-C5-C6-O7 -4°	0.8
4	H8-N1-C2-C3 63°; N1-C2-C3-C4 114°; C3-C4-C5-C6 123°; C4-C5-C6-O7 2°	1.0
5	H8-N1-C2-C3 177°; N1-C2-C3-C4 -4°; C3-C4-C5-C6 -121°; C4-C5-C6-O7 0°	1.3

**CC(=O)O/C=C/C=C/O**

conformer	shape	relative energy (kJ/mol)
1	C1-C2-O4-C5 180°; C2-O4-C5-C6 180°; C5-C6-C7-C8 -180°; C7-C8-O9-H17 0°	0.0
2	C1-C2-O4-C5 -180°; C2-O4-C5-C6 180°; C5-C6-C7-C8 -180°; C7-C8-O9-H17 180°	4.2
3	C1-C2-O4-C5 -179°; C2-O4-C5-C6 -179°; C5-C6-C7-C8 -40°; C7-C8-O9-H17 -4°	11.1
4	C1-C2-O4-C5 -180°; C2-O4-C5-C6 -1°; C5-C6-C7-C8 180°; C7-C8-O9-H17 0°	13.8
5	C1-C2-O4-C5 -178°; C2-O4-C5-C6 -179°; C5-C6-C7-C8 -40°; C7-C8-O9-H17 172°	14.6

**CC(=O)O/C=C/C=C\O**

conformer	shape	relative energy (kJ/mol)
1	C1-C2-O4-C5 -180°; C2-O4-C5-C6 -180°; C5-C6-C7-C8 -180°; C7-C8-O9-H17 0°	0.0
2	C1-C2-O4-C5 180°; C2-O4-C5-C6 -180°; C5-C6-C7-C8 180°; C7-C8-O9-H17 -180°	0.2
3	C1-C2-O4-C5 -177°; C2-O4-C5-C6 -155°; C5-C6-C7-C8 -40°; C7-C8-O9-H17 -6°	4.6
4	C1-C2-O4-C5 -180°; C2-O4-C5-C6 179°; C5-C6-C7-C8 -1°; C7-C8-O9-H17 -180°	6.9
5	C1-C2-O4-C5 -180°; C2-O4-C5-C6 -1°; C5-C6-C7-C8 179°; C7-C8-O9-H17 0°	10.9

**CC(=O)O/C=C\C=C/O**

conformer	shape	relative energy (kJ/mol)
1	C1-C2-O4-C5 -178°; C2-O4-C5-C6 -169°; C5-C6-C7-C8 -27°; C7-C8-O9-H17 15°	0.0
2	C1-C2-O4-C5 -180°; C2-O4-C5-C6 -180°; C5-C6-C7-C8 180°; C7-C8-O9-H17 0°	2.9
3	C1-C2-O4-C5 -180°; C2-O4-C5-C6 179°; C5-C6-C7-C8 -180°; C7-C8-O9-H17 -180°	3.4
4	C1-C2-O4-C5 173°; C2-O4-C5-C6 122°; C5-C6-C7-C8 -50°; C7-C8-O9-H17 -8°	9.1